# Proton affinities (computed, isolated molecules, 298.15 K, machine-learned potential, ±0.5 kcal/mol)

## OB(O)c1c[nH]c2ccccc12

ion formed: atom, proton affinity (kcal/mol)
- OB([OH2+])c1c[nH]c2ccccc12: O, 190.9

## CC(=O)Oc1cccc(OCC#N)c1

- CC(=[OH+])Oc1cccc(OCC#N)c1: O, 203.9
- CC(=O)Oc1cccc([OH+]CC#N)c1: O, 176.6

## CNc1nccc(C(=O)OC)n1

- CNc1nccc(C(=O)OC)[nH+]1: N, 226.1
- CNc1nc(C(=O)OC)cc[nH+]1: N, 221.9
- CNc1nccc(C(=[OH+])OC)n1: O, 211.3
- C[NH2+]c1nccc(C(=O)OC)n1: N, 210.2

## C#Cc1nc(C(C)=O)co1

- C#Cc1[nH+]c(C(C)=O)co1: N, 210.8
- C#Cc1nc(C(C)=[OH+])co1: O, 204.4

## COOC(=O)CN(C)C

- COOC(=O)C[NH+](C)C: N, 226.6

## CC(C)C=NN

- CC(C)C=[NH+]N: N, 216.9
- CC(C)C=N[NH3+]: N, 210.0

## O=C(O)CC(=O)Oc1ccc(Cl)cc1

- O=C(O)CC(=[OH+])Oc1ccc(Cl)cc1: O, 203.5

## CC(=O)OC(=S)CC1CC1

- CC(=O)OC(=[SH+])CC1CC1: S, 207.1
- CC(=[OH+])OC(=S)CC1CC1: O, 201.8

## NC(=O)CC(O)c1ccccc1

- NC(=[OH+])CC(O)c1ccccc1: O, 219.3

## OB(O)C1C=N1

- OB(O)C1C=[NH+]1: N, 196.7
- OB([OH2+])C1C=N1: O, 181.5